Proton affinities (calculated, gas phase, 298.15 K, machine-learned potential, ±2 kJ/mol):

**CC(C)(CCN)c1ccccc1**

ion formed	atom	proton affinity (kJ/mol)
CC(C)(CC[NH3+])c1ccccc1	N	962

**CCCC(=O)N=CCO**

ion formed	atom	proton affinity (kJ/mol)
CCCC(=O)[NH+]=CCO	N	912
CCCC(=[OH+])N=CCO	O	877

**C1CSC23CNCC2CC3C1**

ion formed	atom	proton affinity (kJ/mol)
C1CSC23C[NH2+]CC2CC3C1	N	955
C1C[SH+]C23CNCC2CC3C1	S	869

**O=C(O)CC#CCCl**

ion formed	atom	proton affinity (kJ/mol)
OC(=[OH+])CC#CCCl	O	813
O=C([OH2+])CC#CCCl	O	733

**COC(=O)c1ccnc(C=O)c1**

ion formed	atom	proton affinity (kJ/mol)
COC(=O)c1cc[nH+]c(C=O)c1	N	907
COC(=O)c1ccnc(C=[OH+])c1	O	838
COC(=[OH+])c1ccnc(C=O)c1	O	802
C[OH+]C(=O)c1ccnc(C=O)c1	O	716

**CC(C)COC(=O)c1cccc(CO)c1**

ion formed	atom	proton affinity (kJ/mol)
CC(C)COC(=[OH+])c1cccc(CO)c1	O	877
CC(C)COC(=O)c1cccc(C[OH2+])c1	O	799
CC(C)C[OH+]C(=O)c1cccc(CO)c1	O	791